# Computed conformers (gas phase, atoms numbered as in the SMILES, hydrogens last, from a machine-learned potential, ±0.1 kcal/mol)

## CC(=O)OC[C@@H](CN)[Si](C)(C)C

conformer  shape                                                                                                                      relative energy (kcal/mol)
1          C1-C2-O4-C5 -178°; C2-O4-C5-C6 -100°; O4-C5-C6-C7 64°; C5-C6-C7-N8 66°; C6-C7-N8-H21 -78°; hydrogen bond N8-H···O3 2.21 Å  0.00
2          C1-C2-O4-C5 180°; C2-O4-C5-C6 -100°; O4-C5-C6-C7 64°; C5-C6-C7-N8 67°; C6-C7-N8-H21 166°; hydrogen bond N8-H···O3 2.22 Å   0.18
3          C1-C2-O4-C5 -178°; C2-O4-C5-C6 98°; O4-C5-C6-C7 -73°; C5-C6-C7-N8 -59°; C6-C7-N8-H21 82°; hydrogen bond N8-H···O3 2.23 Å   0.88
4          C1-C2-O4-C5 179°; C2-O4-C5-C6 -174°; O4-C5-C6-C7 -64°; C5-C6-C7-N8 83°; C6-C7-N8-H21 -63°                                  2.28
5          C1-C2-O4-C5 -175°; C2-O4-C5-C6 79°; O4-C5-C6-C7 66°; C5-C6-C7-N8 -70°; C6-C7-N8-H21 -177°                                  2.31

## CC(=O)OC[C@@H](CN)c1ccc(N)cc1

conformer  shape                                                                                                                       relative energy (kcal/mol)
1          C1-C2-O4-C5 -180°; C2-O4-C5-C6 82°; O4-C5-C6-C7 59°; C5-C6-C7-N8 -179°; C6-C7-N8-H24 62°                                    0.00
2          C1-C2-O4-C5 179°; C2-O4-C5-C6 179°; O4-C5-C6-C7 61°; C5-C6-C7-N8 -176°; C6-C7-N8-H24 178°                                   0.11
3          C1-C2-O4-C5 177°; C2-O4-C5-C6 -77°; O4-C5-C6-C7 -177°; C5-C6-C7-N8 64°; C6-C7-N8-H24 70°                                    0.13
4          C1-C2-O4-C5 176°; C2-O4-C5-C6 -76°; O4-C5-C6-C7 -176°; C5-C6-C7-N8 65°; C6-C7-N8-H24 71°                                    0.21
5          C1-C2-O4-C5 -179°; C2-O4-C5-C6 104°; O4-C5-C6-C7 -63°; C5-C6-C7-N8 -61°; C6-C7-N8-H24 -54°; hydrogen bond N8-H···O3 2.20 Å  0.37

## CC(=O)OC[C@@H](S)CN

conformer  shape                                                                                                                       relative energy (kcal/mol)
1          C1-C2-O4-C5 -178°; C2-O4-C5-C6 -81°; O4-C5-C6-S7 177°; C5-C6-S7-H16 59°; C5-C6-C8-N9 -65°                                   0.00
2          C1-C2-O4-C5 179°; C2-O4-C5-C6 -103°; O4-C5-C6-S7 -63°; C5-C6-S7-H16 59°; C5-C6-C8-N9 60°; hydrogen bond N9-H···O3 2.22 Å    0.01
3          C1-C2-O4-C5 -179°; C2-O4-C5-C6 -79°; O4-C5-C6-S7 180°; C5-C6-S7-H16 65°; C5-C6-C8-N9 176°                                   0.50
4          C1-C2-O4-C5 -180°; C2-O4-C5-C6 102°; O4-C5-C6-S7 174°; C5-C6-S7-H16 -65°; C5-C6-C8-N9 -61°; hydrogen bond N9-H···O3 2.24 Å  0.50
5          C1-C2-O4-C5 -180°; C2-O4-C5-C6 179°; O4-C5-C6-S7 -66°; C5-C6-S7-H16 59°; C5-C6-C8-N9 173°                                   0.85

## CC(=O)OC[C@@H]([SiH3])CN

conformer  shape                                                                                                                       relative energy (kcal/mol)
1          C1-C2-O4-C5 178°; C2-O4-C5-C6 -97°; O4-C5-C6-Si7 -53°; C5-C6-C8-N9 58°; C6-C8-N9-H21 160°; hydrogen bond N9-H···O3 2.22 Å   0.00
2          C1-C2-O4-C5 179°; C2-O4-C5-C6 -82°; O4-C5-C6-Si7 -177°; C5-C6-C8-N9 -68°; C6-C8-N9-H21 -166°                                0.89
3          C1-C2-O4-C5 -179°; C2-O4-C5-C6 102°; O4-C5-C6-Si7 169°; C5-C6-C8-N9 -61°; C6-C8-N9-H21 65°; hydrogen bond N9-H···O3 2.22 Å  0.91
4          C1-C2-O4-C5 179°; C2-O4-C5-C6 179°; O4-C5-C6-Si7 -52°; C5-C6-C8-N9 64°; C6-C8-N9-H21 72°                                    1.33
5          C1-C2-O4-C5 174°; C2-O4-C5-C6 -78°; O4-C5-C6-Si7 174°; C5-C6-C8-N9 71°; C6-C8-N9-H21 -69°                                   1.47

## CC(C)(C)[C@@H](CN)CC1CC1

conformer  shape                                                                                        relative energy (kcal/mol)
1          C1-C2-C5-C6 -53°; C2-C5-C6-N7 -164°; C5-C6-N7-H24 68°; C2-C5-C8-C9 96°; C5-C8-C9-C10 151°    0.00
2          C1-C2-C5-C6 -82°; C2-C5-C6-N7 66°; C5-C6-N7-H24 65°; C2-C5-C8-C9 169°; C5-C8-C9-C10 -78°     0.37
3          C1-C2-C5-C6 -44°; C2-C5-C6-N7 -168°; C5-C6-N7-H24 64°; C2-C5-C8-C9 -65°; C5-C8-C9-C10 -84°   0.76
4          C1-C2-C5-C6 -174°; C2-C5-C6-N7 -159°; C5-C6-N7-H24 -65°; C2-C5-C8-C9 95°; C5-C8-C9-C10 151°  1.29
5          C1-C2-C5-C6 166°; C2-C5-C6-N7 -89°; C5-C6-N7-H24 -63°; C2-C5-C8-C9 161°; C5-C8-C9-C10 168°   1.50

## CC(C)(C)[C@@H](CN)CS(C)(=O)=O

conformer  shape                                                                                                                        relative energy (kcal/mol)
1          C1-C2-C5-C6 172°; C2-C5-C6-N7 172°; C5-C6-N7-H25 52°; C2-C5-C8-S9 120°; C5-C8-S9-C10 165°                                    0.00
2          C1-C2-C5-C6 159°; C2-C5-C6-N7 67°; C5-C6-N7-H25 -86°; C2-C5-C8-S9 144°; C5-C8-S9-C10 178°                                    0.75
3          C1-C2-C5-C6 67°; C2-C5-C6-N7 -145°; C5-C6-N7-H25 149°; C2-C5-C8-S9 176°; C5-C8-S9-C10 -53°; hydrogen bond N7-H···O12 2.11 Å  0.83
4          C1-C2-C5-C6 44°; C2-C5-C6-N7 67°; C5-C6-N7-H25 -87°; C2-C5-C8-S9 144°; C5-C8-S9-C10 -72°                                     1.20
5          C1-C2-C5-C6 -62°; C2-C5-C6-N7 -169°; C5-C6-N7-H25 61°; C2-C5-C8-S9 123°; C5-C8-S9-C10 -171°                                  1.49